Bond lengths and angles (computed, gas phase, atoms numbered as in the SMILES, hydrogens last):

CC/C=C/C[SiH3]:

| bond | length (Å) |
| --- | --- |
| C1-C2 | 1.527 |
| C2-C3 | 1.496 |
| C3=C4 | 1.334 |
| C4-C5 | 1.497 |
| C5-Si6 | 1.877 |

| angle | value (degrees) |
| --- | --- |
| C1-C2-C3 | 111.9 |
| C2-C3-C4 | 124.8 |
| C3-C4-C5 | 124.9 |
| C4-C5-Si6 | 111.1 |

CC/C=C\C[SiH3]:

| bond | length (Å) |
| --- | --- |
| C1-C2 | 1.528 |
| C2-C3 | 1.497 |
| C3=C4 | 1.337 |
| C4-C5 | 1.500 |
| C5-Si6 | 1.877 |

| angle | value (degrees) |
| --- | --- |
| C1-C2-C3 | 111.7 |
| C2-C3-C4 | 126.8 |
| C3-C4-C5 | 126.7 |
| C4-C5-Si6 | 110.3 |

O=C(/C=N\O)NS(=O)(=O)c1nnc(/C=N\O)[nH]1:

| bond | length (Å) |
| --- | --- |
| O1=C2 | 1.211 |
| C2-C3 | 1.496 |
| C3=N4 | 1.278 |
| N4-O5 | 1.389 |
| C2-N6 | 1.378 |
| N6-S7 | 1.654 |
| S7=O8 | 1.419 |
| S7=O9 | 1.416 |
| S7-C10 | 1.751 |
| C10:N11 | 1.311 |
| N11:N12 | 1.364 |
| N12:C13 | 1.325 |
| C13-C14 | 1.450 |
| C14=N15 | 1.280 |
| N15-O16 | 1.398 |
| C13:N17 | 1.355 |
| N17:C10 | 1.350 |

| angle | value (degrees) |
| --- | --- |
| O1-C2-C3 | 119.2 |
| O1-C2-N6 | 122.7 |
| C3-C2-N6 | 118.1 |
| C2-C3-N4 | 132.1 |
| C3-N4-O5 | 114.0 |
| C2-N6-S7 | 122.6 |
| N6-S7-O8 | 109.7 |
| N6-S7-O9 | 104.2 |
| N6-S7-C10 | 103.0 |
| O8-S7-O9 | 122.7 |
| O8-S7-C10 | 105.2 |
| O9-S7-C10 | 110.4 |
| S7-C10-N11 | 126.3 |
| S7-C10-N17 | 122.0 |

N/N=C/CCO:

| bond | length (Å) |
| --- | --- |
| N1-N2 | 1.387 |
| N2=C3 | 1.274 |
| C3-C4 | 1.496 |
| C4-C5 | 1.519 |
| C5-O6 | 1.413 |

| angle | value (degrees) |
| --- | --- |
| N1-N2-C3 | 117.2 |
| N2-C3-C4 | 121.3 |
| C3-C4-C5 | 113.7 |
| C4-C5-O6 | 112.6 |

N/N=C\CCO:

| bond | length (Å) |
| --- | --- |
| N1-N2 | 1.385 |
| N2=C3 | 1.281 |
| C3-C4 | 1.500 |
| C4-C5 | 1.525 |
| C5-O6 | 1.422 |

| angle | value (degrees) |
| --- | --- |
| N1-N2-C3 | 117.4 |
| N2-C3-C4 | 126.5 |
| C3-C4-C5 | 112.0 |
| C4-C5-O6 | 112.0 |

CS[C@@H](N)C(=O)NCC(C)=O:

| bond | length (Å) |
| --- | --- |
| C1-S2 | 1.800 |
| S2-C3 | 1.810 |
| C3-N4 | 1.445 |
| C3-C5 | 1.537 |
| C5=O6 | 1.220 |
| C5-N7 | 1.348 |
| N7-C8 | 1.434 |
| C8-C9 | 1.512 |
| C9-C10 | 1.502 |
| C9=O11 | 1.211 |

| angle | value (degrees) |
| --- | --- |
| C1-S2-C3 | 98.5 |
| S2-C3-N4 | 111.0 |
| S2-C3-C5 | 109.5 |
| N4-C3-C5 | 113.7 |
| C3-C5-O6 | 120.9 |
| C3-C5-N7 | 116.3 |
| O6-C5-N7 | 122.7 |
| C5-N7-C8 | 120.7 |
| N7-C8-C9 | 110.1 |
| C8-C9-C10 | 116.1 |
| C8-C9-O11 | 121.1 |
| C10-C9-O11 | 122.8 |